## Enthalpies of isomers of C11H12O2S (calculated, gas phase, 298.15 K, ±0.6 kcal/mol)

isomer	ΔH relative to the lowest isomer listed (kcal/mol)
Cc1ccc(CC(=O)SCC=O)cc1	3.0
C=C(C)CC(=O)C(=O)Cc1cccs1	23.6
C#CCC(=O)O[C@H](C)Cc1cccs1	38.4
C#CC[C@H](C)OC(=O)Cc1cccs1	37.2
C=C(C)CC(=O)/C=C(\O)c1cccs1	15.2
CS/C(O)=C/C(=O)Cc1ccccc1	2.7
Cc1ccc(CC(=O)/C=C(\O)S)cc1	0.0
C=C(C)/C(O)=C/C(=O)Cc1cccs1	16.0